# Calculated electron affinities of radicals (isolated molecules, 298.15 K, ±1.8 kJ/mol)

radical           anion              electron affinity (kJ/mol)
O=CC=CC=C[S]      O=CC=CC=C[S-]      287
[C]#CC=CC=CN      [C-]#CC=CC=CN      275
C#CC=CC=C[NH]     C#CC=CC=C[NH-]     176
C=C(C)C=CC=C[NH]  C=C(C)C=CC=C[NH-]  154
CC(C)C=CC=C[NH]   CC(C)C=CC=C[NH-]   132